Conformers, computed (isolated molecules, atoms numbered as in the SMILES, hydrogens last, from a machine-learned potential, ±0.4 kJ/mol)

**N#C/C=N/CO**

| conformer | shape | energy above the lowest (kJ/mol) |
| --- | --- | --- |
| 1 | C3-N4-C5-O6 0°; N4-C5-O6-H10 177° | 0.00 |
| 2 | C3-N4-C5-O6 -128°; N4-C5-O6-H10 -54° | 5.76 |

**N#C/C=N/COC(F)(F)F**

| conformer | shape | energy above the lowest (kJ/mol) |
| --- | --- | --- |
| 1 | C3-N4-C5-O6 1°; N4-C5-O6-C7 -104°; C5-O6-C7-F8 55° | 0.00 |
| 2 | C3-N4-C5-O6 -1°; N4-C5-O6-C7 171°; C5-O6-C7-F8 58° | 1.57 |
| 3 | C3-N4-C5-O6 -179°; N4-C5-O6-C7 180°; C5-O6-C7-F8 180° | 20.24 |

**N#C/C=N\COC(F)(F)F**

| conformer | shape | energy above the lowest (kJ/mol) |
| --- | --- | --- |
| 1 | C3-N4-C5-O6 177°; N4-C5-O6-C7 -90°; C5-O6-C7-F8 54° | 0.00 |
| 2 | C3-N4-C5-O6 180°; N4-C5-O6-C7 -179°; C5-O6-C7-F8 60° | 2.27 |
| 3 | C3-N4-C5-O6 -68°; N4-C5-O6-C7 -87°; C5-O6-C7-F8 57° | 9.55 |
| 4 | C3-N4-C5-O6 -63°; N4-C5-O6-C7 -175°; C5-O6-C7-F8 -58° | 11.22 |

**N#C/C=N\CS**

| conformer | shape | energy above the lowest (kJ/mol) |
| --- | --- | --- |
| 1 | C3-N4-C5-S6 -103°; N4-C5-S6-H10 -63° | 0.00 |
| 2 | C3-N4-C5-S6 -99°; N4-C5-S6-H10 77° | 0.42 |
| 3 | C3-N4-C5-S6 -119°; N4-C5-S6-H10 168° | 9.13 |
| 4 | C3-N4-C5-S6 180°; N4-C5-S6-H10 -179° | 12.84 |

**N#C/C=N/Cc1ccccc1**

| conformer | shape | energy above the lowest (kJ/mol) |
| --- | --- | --- |
| 1 | C3-N4-C5-C6 120°; N4-C5-C6-C7 53° | 0.00 |
| 2 | C3-N4-C5-C6 124°; N4-C5-C6-C7 -145° | 0.40 |
| 3 | C3-N4-C5-C6 -179°; N4-C5-C6-C7 -89° | 10.95 |

**N#C/C=N\Cc1ccccc1**

| conformer | shape | energy above the lowest (kJ/mol) |
| --- | --- | --- |
| 1 | C3-N4-C5-C6 -104°; N4-C5-C6-C7 -76° | 0.00 |
| 2 | C3-N4-C5-C6 -180°; N4-C5-C6-C7 -89° | 7.86 |